**Conformers, computed (gas phase, atoms numbered as in the SMILES, hydrogens last, machine-learned potential, ±0.004 eV)**

C=C[C@@H](CC)S/C=C\C#CC

| conformer | shape | energy above the lowest (eV) |
| --- | --- | --- |
| 1 | C1-C2-C3-C4 124°; C2-C3-C4-C5 -66°; C2-C3-S6-C7 62°; C3-S6-C7-C8 174° | 0.000 |
| 2 | C1-C2-C3-C4 122°; C2-C3-C4-C5 -173°; C2-C3-S6-C7 63°; C3-S6-C7-C8 178° | 0.018 |
| 3 | C1-C2-C3-C4 -8°; C2-C3-C4-C5 -172°; C2-C3-S6-C7 -62°; C3-S6-C7-C8 -169° | 0.027 |
| 4 | C1-C2-C3-C4 121°; C2-C3-C4-C5 -68°; C2-C3-S6-C7 170°; C3-S6-C7-C8 171° | 0.070 |
| 5 | C1-C2-C3-C4 -8°; C2-C3-C4-C5 -175°; C2-C3-S6-C7 144°; C3-S6-C7-C8 169° | 0.087 |

Cc1ccc(-c2cc(C3CC3)on2)cc1

| conformer | shape | energy above the lowest (eV) |
| --- | --- | --- |
| 1 | C4-C5-C6-C7 -167°; C7-C8-C9-C10 147° | 0.000 |
| 2 | C4-C5-C6-C7 -179°; C7-C8-C9-C10 -73° | 0.039 |
| 3 | C4-C5-C6-C7 176°; C7-C8-C9-C10 -34° | 0.043 |

C/N=C(\Cc1ccc(C#N)cc1)c1ccco1

| conformer | shape | energy above the lowest (eV) |
| --- | --- | --- |
| 1 | N2-C3-C4-C5 -81°; C3-C4-C5-C6 -59°; N2-C3-C13-C14 1° | 0.000 |
| 2 | N2-C3-C4-C5 104°; C3-C4-C5-C6 141°; N2-C3-C13-C14 -5° | 0.001 |
| 3 | N2-C3-C4-C5 -69°; C3-C4-C5-C6 -43°; N2-C3-C13-C14 -2° | 0.004 |
| 4 | N2-C3-C4-C5 101°; C3-C4-C5-C6 -31°; N2-C3-C13-C14 -178° | 0.052 |

C=C[C@@]12CCS[C@@H](NC(=O)N[C@@H]3CCOC3)[C@@H]1[C@@H](NC)[C@@H]2OCC

| conformer | shape | energy above the lowest (eV) |
| --- | --- | --- |
| 1 | C1-C2-C3-C4 -172°; S6-C7-N8-C9 -79°; C7-N8-C9-O10 -160°; N8-C9-N11-C12 174°; C9-N11-C12-C13 57° | 0.000 |
| 2 | C1-C2-C3-C4 -123°; S6-C7-N8-C9 -155°; C7-N8-C9-O10 -8°; N8-C9-N11-C12 168°; C9-N11-C12-C13 -74° | 0.001 |
| 3 | C1-C2-C3-C4 21°; S6-C7-N8-C9 -161°; C7-N8-C9-O10 -10°; N8-C9-N11-C12 166°; C9-N11-C12-C13 -73°; hydrogen bond N19-H···O10 2.11 Å | 0.018 |
| 4 | C1-C2-C3-C4 110°; S6-C7-N8-C9 -156°; C7-N8-C9-O10 -10°; N8-C9-N11-C12 169°; C9-N11-C12-C13 -76° | 0.034 |
| 5 | C1-C2-C3-C4 -113°; S6-C7-N8-C9 -139°; C7-N8-C9-O10 11°; N8-C9-N11-C12 -169°; C9-N11-C12-C13 -166° | 0.131 |

C=C[C@@]12CCS[C@@H](NC(=O)N[C@@H]3CCOC3)[C@@H]1[C@H](NC)[C@@H]2OCC

| conformer | shape | energy above the lowest (eV) |
| --- | --- | --- |
| 1 | C1-C2-C3-C4 -115°; S6-C7-N8-C9 -134°; C7-N8-C9-O10 -6°; N8-C9-N11-C12 165°; C9-N11-C12-C13 -72°; hydrogen bond N19-H···O10 2.09 Å | 0.000 |
| 2 | C1-C2-C3-C4 105°; S6-C7-N8-C9 -134°; C7-N8-C9-O10 -7°; N8-C9-N11-C12 167°; C9-N11-C12-C13 -74°; hydrogen bond N19-H···O10 2.10 Å | 0.014 |
| 3 | C1-C2-C3-C4 -128°; S6-C7-N8-C9 73°; C7-N8-C9-O10 163°; N8-C9-N11-C12 -175°; C9-N11-C12-C13 50° | 0.027 |
| 4 | C1-C2-C3-C4 -116°; S6-C7-N8-C9 -154°; C7-N8-C9-O10 -10°; N8-C9-N11-C12 167°; C9-N11-C12-C13 -71° | 0.034 |
| 5 | C1-C2-C3-C4 -121°; S6-C7-N8-C9 -161°; C7-N8-C9-O10 -10°; N8-C9-N11-C12 167°; C9-N11-C12-C13 -75° | 0.055 |

C=C[C@@]12CCS[C@@H](NC(=O)N[C@@H]3CCOC3)[C@H]1[C@@H](NC)[C@H]2OCC

| conformer | shape | energy above the lowest (eV) |
| --- | --- | --- |
| 1 | C1-C2-C3-C4 18°; S6-C7-N8-C9 -145°; C7-N8-C9-O10 -11°; N8-C9-N11-C12 4°; C9-N11-C12-C13 62°; C2 on C3 axial; C21 on C3 equatorial; N8 on C7 axial; C18 on C17 equatorial; hydrogen bond N8-H···O15 1.98 Å; hydrogen bond N19-H···O10 2.04 Å | 0.000 |
| 2 | C1-C2-C3-C4 12°; S6-C7-N8-C9 -154°; C7-N8-C9-O10 9°; N8-C9-N11-C12 165°; C9-N11-C12-C13 -77°; C2 on C3 axial; C21 on C3 equatorial; N8 on C7 axial; C18 on C17 equatorial; hydrogen bond N19-H···O10 2.07 Å | 0.050 |
| 3 | C1-C2-C3-C4 12°; S6-C7-N8-C9 -152°; C7-N8-C9-O10 8°; N8-C9-N11-C12 -174°; C9-N11-C12-C13 -148°; C2 on C3 axial; C21 on C3 equatorial; N8 on C7 axial; C18 on C17 equatorial; hydrogen bond N19-H···O10 2.11 Å | 0.165 |
| 4 | C1-C2-C3-C4 14°; S6-C7-N8-C9 -79°; C7-N8-C9-O10 -152°; N8-C9-N11-C12 175°; C9-N11-C12-C13 58°; C2 on C3 axial; C21 on C3 equatorial; N8 on C7 axial; C18 on C17 equatorial | 0.172 |
| 5 | C1-C2-C3-C4 103°; S6-C7-N8-C9 -79°; C7-N8-C9-O10 -154°; N8-C9-N11-C12 171°; C9-N11-C12-C13 -73°; C2 on C3 axial; C21 on C3 equatorial; N8 on C7 axial; C18 on C17 equatorial | 0.230 |